Conformers of CC#C[C@H](C=O)/C=C/C#N (computed, gas phase, atoms numbered as in the SMILES, hydrogens last, from a machine-learned potential, ±0.1 kcal/mol):

conformer: shape | ΔE (kcal/mol)
1: C3-C4-C5-O6 -140°; C3-C4-C7-C8 -6° | 0.00
2: C3-C4-C5-O6 -141°; C3-C4-C7-C8 -6° | 0.00
3: C3-C4-C5-O6 -129°; C3-C4-C7-C8 -118° | 1.22
4: C3-C4-C5-O6 -129°; C3-C4-C7-C8 -118° | 1.22
5: C3-C4-C5-O6 -134°; C3-C4-C7-C8 124° | 2.65